Conformers (computed, isolated molecules, atoms numbered as in the SMILES, hydrogens last, from a machine-learned potential, ±0.4 kJ/mol)

FC(F)(F)OC/C=C/CCl

conformer,shape,relative energy (kJ/mol)
1,F1-C2-O5-C6 180°; C2-O5-C6-C7 -179°; O5-C6-C7-C8 -123°; C7-C8-C9-Cl10 118°,0.0
2,F1-C2-O5-C6 -60°; C2-O5-C6-C7 180°; O5-C6-C7-C8 0°; C7-C8-C9-Cl10 0°,0.1
3,F1-C2-O5-C6 -59°; C2-O5-C6-C7 -178°; O5-C6-C7-C8 125°; C7-C8-C9-Cl10 121°,1.0
4,F1-C2-O5-C6 178°; C2-O5-C6-C7 175°; O5-C6-C7-C8 122°; C7-C8-C9-Cl10 0°,2.2
5,F1-C2-O5-C6 59°; C2-O5-C6-C7 -90°; O5-C6-C7-C8 127°; C7-C8-C9-Cl10 -118°,2.5

FC(F)(F)OC/C=C\CCl

conformer,shape,relative energy (kJ/mol)
1,F1-C2-O5-C6 -62°; C2-O5-C6-C7 172°; O5-C6-C7-C8 115°; C7-C8-C9-Cl10 111°,0.0
2,F1-C2-O5-C6 -60°; C2-O5-C6-C7 179°; O5-C6-C7-C8 117°; C7-C8-C9-Cl10 105°,0.0
3,F1-C2-O5-C6 56°; C2-O5-C6-C7 -96°; O5-C6-C7-C8 118°; C7-C8-C9-Cl10 112°,1.1
4,F1-C2-O5-C6 -54°; C2-O5-C6-C7 88°; O5-C6-C7-C8 75°; C7-C8-C9-Cl10 118°,3.1
5,F1-C2-O5-C6 -176°; C2-O5-C6-C7 96°; O5-C6-C7-C8 -121°; C7-C8-C9-Cl10 124°,3.4

C=C(C)CC(=O)N(C)CC1CC1

conformer,shape,relative energy (kJ/mol)
1,C1-C2-C4-C5 127°; C2-C4-C5-O6 101°; C4-C5-N7-C8 7°; C5-N7-C9-C10 -97°; N7-C9-C10-C11 147°,0.0
2,C1-C2-C4-C5 129°; C2-C4-C5-O6 100°; C4-C5-N7-C8 178°; C5-N7-C9-C10 101°; N7-C9-C10-C11 158°,0.8
3,C1-C2-C4-C5 -6°; C2-C4-C5-O6 103°; C4-C5-N7-C8 9°; C5-N7-C9-C10 -95°; N7-C9-C10-C11 148°,1.0
4,C1-C2-C4-C5 130°; C2-C4-C5-O6 103°; C4-C5-N7-C8 -5°; C5-N7-C9-C10 97°; N7-C9-C10-C11 -80°,2.0
5,C1-C2-C4-C5 129°; C2-C4-C5-O6 95°; C4-C5-N7-C8 3°; C5-N7-C9-C10 -94°; N7-C9-C10-C11 -89°,3.2

C=CN1CC1

conformer,shape,relative energy (kJ/mol)
1,C1-C2-N3-C4 147°,0.0
2,C1-C2-N3-C4 34°,11.9

COc1ccc([C@@H](Br)Cc2ccc(C)cc2)cc1

conformer,shape,relative energy (kJ/mol)
1,C1-O2-C3-C4 -179°; C5-C6-C7-Br8 -59°; C6-C7-C9-C10 62°; C7-C9-C10-C11 84°,0.0
2,C1-O2-C3-C4 -1°; C5-C6-C7-Br8 125°; C6-C7-C9-C10 63°; C7-C9-C10-C11 -93°,0.0
3,C1-O2-C3-C4 -1°; C5-C6-C7-Br8 123°; C6-C7-C9-C10 64°; C7-C9-C10-C11 88°,0.0
4,C1-O2-C3-C4 -180°; C5-C6-C7-Br8 123°; C6-C7-C9-C10 64°; C7-C9-C10-C11 -90°,0.9
5,C1-O2-C3-C4 179°; C5-C6-C7-Br8 123°; C6-C7-C9-C10 64°; C7-C9-C10-C11 88°,1.0

N[C@@]12CCN[C@@H]1CN[C@@H](OC(F)(F)F)[C@@H]2F

conformer,shape,relative energy (kJ/mol)
1,H17-N1-C2-C3 -178°; N8-C9-O10-C11 -102°; C9-O10-C11-F12 175°; N1 on C2 equatorial; C3 on C2 axial; N5 on C6 equatorial; O10 on C9 equatorial; F16 on C15 equatorial,0.0
2,H17-N1-C2-C3 -60°; N8-C9-O10-C11 -100°; C9-O10-C11-F12 54°; N1 on C2 equatorial; C3 on C2 axial; N5 on C6 equatorial; O10 on C9 equatorial; F16 on C15 equatorial,7.7
3,H17-N1-C2-C3 -161°; N8-C9-O10-C11 -101°; C9-O10-C11-F12 54°; N1 on C2 equatorial; C3 on C2 axial; N5 on C6 equatorial; O10 on C9 equatorial; F16 on C15 equatorial,12.9
4,H17-N1-C2-C3 73°; N8-C9-O10-C11 -100°; C9-O10-C11-F12 174°; N1 on C2 equatorial; C3 on C2 axial; N5 on C6 equatorial; O10 on C9 equatorial; F16 on C15 equatorial,15.2
5,H17-N1-C2-C3 -178°; N8-C9-O10-C11 79°; C9-O10-C11-F12 -166°; N1 on C2 equatorial; C3 on C2 axial; N5 on C6 equatorial; O10 on C9 equatorial; F16 on C15 equatorial,16.1